Computed conformers (isolated molecules, atoms numbered as in the SMILES, hydrogens last, from a machine-learned potential, ±0.4 kJ/mol)

NC(=O)c1ncon1:

| conformer | shape | relative energy (kJ/mol) |
| --- | --- | --- |
| 1 | H9-N1-C2-O3 180°; N1-C2-C4-N5 0° | 0.0 |
| 2 | H9-N1-C2-O3 2°; N1-C2-C4-N5 -179° | 1.4 |

O=C[C@@H](/C=C\c1ccc(F)cc1)C1CCC1:

| conformer | shape | relative energy (kJ/mol) |
| --- | --- | --- |
| 1 | O1-C2-C3-C4 116°; C2-C3-C4-C5 -103°; C4-C5-C6-C7 -145°; C2-C3-C13-C14 68° | 0.0 |
| 2 | O1-C2-C3-C4 -113°; C2-C3-C4-C5 -106°; C4-C5-C6-C7 -51°; C2-C3-C13-C14 68° | 5.3 |
| 3 | O1-C2-C3-C4 118°; C2-C3-C4-C5 -102°; C4-C5-C6-C7 37°; C2-C3-C13-C14 51° | 6.8 |
| 4 | O1-C2-C3-C4 -6°; C2-C3-C4-C5 -138°; C4-C5-C6-C7 56°; C2-C3-C13-C14 -74° | 8.6 |

CC#CCCCOC:

| conformer | shape | relative energy (kJ/mol) |
| --- | --- | --- |
| 1 | C3-C4-C5-C6 63°; C4-C5-C6-O7 63°; C5-C6-O7-C8 -177° | 0.0 |
| 2 | C3-C4-C5-C6 -63°; C4-C5-C6-O7 -63°; C5-C6-O7-C8 176° | 0.0 |
| 3 | C3-C4-C5-C6 -177°; C4-C5-C6-O7 -61°; C5-C6-O7-C8 180° | 2.2 |
| 4 | C3-C4-C5-C6 -63°; C4-C5-C6-O7 -179°; C5-C6-O7-C8 -179° | 3.6 |
| 5 | C3-C4-C5-C6 180°; C4-C5-C6-O7 -180°; C5-C6-O7-C8 -180° | 5.2 |

C=CCC[C@@H](Br)c1cccs1:

| conformer | shape | relative energy (kJ/mol) |
| --- | --- | --- |
| 1 | C1-C2-C3-C4 119°; C2-C3-C4-C5 -62°; C3-C4-C5-Br6 175°; C4-C5-C7-C8 129° | 0.0 |
| 2 | C1-C2-C3-C4 116°; C2-C3-C4-C5 -64°; C3-C4-C5-Br6 174°; C4-C5-C7-C8 -45° | 2.9 |
| 3 | C1-C2-C3-C4 -118°; C2-C3-C4-C5 -177°; C3-C4-C5-Br6 174°; C4-C5-C7-C8 130° | 3.3 |
| 4 | C1-C2-C3-C4 117°; C2-C3-C4-C5 -179°; C3-C4-C5-Br6 174°; C4-C5-C7-C8 129° | 3.4 |
| 5 | C1-C2-C3-C4 -2°; C2-C3-C4-C5 -179°; C3-C4-C5-Br6 174°; C4-C5-C7-C8 129° | 4.3 |

C[C@@H]1N[C@@H]2OCC[C@@H]2C[C@@H]1Sc1nnns1:

| conformer | shape | relative energy (kJ/mol) |
| --- | --- | --- |
| 1 | C9-C10-S11-C12 142°; C10-S11-C12-N13 -8°; C1 on C2 equatorial; O5 on C4 equatorial; C7 on C8 axial; S11 on C10 axial | 0.0 |
| 2 | C9-C10-S11-C12 73°; C10-S11-C12-N13 4°; C1 on C2 equatorial; O5 on C4 equatorial; C7 on C8 axial; S11 on C10 axial | 2.8 |
| 3 | C9-C10-S11-C12 76°; C10-S11-C12-N13 2° | 5.4 |
| 4 | C9-C10-S11-C12 167°; C10-S11-C12-N13 0° | 7.0 |
| 5 | C9-C10-S11-C12 149°; C10-S11-C12-N13 -8° | 13.1 |

C[C@@H]1N[C@H]2OCC[C@@H]2C[C@H]1Sc1nnns1:

| conformer | shape | relative energy (kJ/mol) |
| --- | --- | --- |
| 1 | C9-C10-S11-C12 -160°; C10-S11-C12-N13 3°; C1 on C2 axial; O5 on C4 equatorial; C7 on C8 equatorial; S11 on C10 axial | 0.0 |
| 2 | C9-C10-S11-C12 -80°; C10-S11-C12-N13 0°; C1 on C2 axial; O5 on C4 equatorial; C7 on C8 equatorial; S11 on C10 axial | 1.3 |
| 3 | C9-C10-S11-C12 -156°; C10-S11-C12-N13 -1°; C1 on C2 axial; O5 on C4 equatorial; C7 on C8 equatorial; S11 on C10 axial | 3.6 |
| 4 | C9-C10-S11-C12 -146°; C10-S11-C12-N13 6° | 11.8 |